Bonds broken and formed, calculated (isolated molecules, 298.15 K, bond dissociation enthalpies in kJ/mol, ±2 kJ/mol):

C#CCC=NCOC + chloromethane, CCl → ethylacetylene, C#CCC + COCN=CCl
Broken: C-C in C#CCC=NCOC 330.0, C-Cl in chloromethane, CCl 349.7
Formed: C-C in ethylacetylene, C#CCC 330.1, C-Cl in COCN=CCl 365.1
ΔH = 679.7 - 695.2 = -15.5 kJ/mol